Calculated heats of reaction (isolated molecules, 298.15 K, machine-learned potential, ±0.04 eV)

reaction,reaction enthalpy (eV),ΔG (eV)
C=CC(OC(=O)CC(=O)O)c1ccc(N)cc1[N+](=O)[O-] + O (water) = C=CC(OC(=O)CC(=O)O)c1ccc(N)cc1 + O[N+](=O)[O-] (nitric acid),1.185,1.094
C=CC(Cl)(OC(=O)CC(C)(C)C)c1ccc(Cl)cc1 + Cl (hydrogen chloride) = C=CC(OC(=O)CC(C)(C)C)c1ccc(Cl)cc1 + ClCl (chlorine),1.096,1.054
CC(C)(C)CC(=O)OC(CCCl)c1ccc(F)cc1 = C=CC(OC(=O)CC(C)(C)C)c1ccc(F)cc1 + Cl (hydrogen chloride),0.697,0.228
C=CC(OC(=O)CC(C)(O)C#N)C1CCC1 = C=CC(OC(=O)CC(C)=O)C1CCC1 + C#N (hydrogen cyanide),0.615,0.067